Calculated reaction enthalpies from bond strengths (isolated molecules, 298.15 K, bond dissociation enthalpies in kJ/mol, from a machine-learned potential, ±1.9 kJ/mol)

NCc1conn1 + CCl -> CN + ClCc1conn1
Broken: N-C in NCc1conn1 315.9, C-Cl in CCl 349.7
Formed: N-C in CN 352.4, C-Cl in ClCc1conn1 298.0
ΔH = 665.6 - 650.4 = 15.2 kJ/mol

NCN=C=S + F -> FCN=C=S + N
Broken: C-N in NCN=C=S 331.4, F-H in F 570.3
Formed: C-F in FCN=C=S 429.9, N-H in N 448.6
ΔH = 901.7 - 878.5 = 23.2 kJ/mol